Calculated positions (Å) and forces (eV/Å, ±0.009), distorted molecules. Atoms in the order of the SMILES, hydrogens last

# NC(=O)/C=N\C(=O)CCO

Energy above the relaxed shape: 5.748 eV

Positions:
N1 0.504 1.913 -1.583
C2 1.104 2.201 -0.550
O3 1.424 3.462 -0.323
C4 1.993 1.276 0.439
N5 1.504 0.097 0.586
C6 0.470 -0.684 0.174
O7 0.541 -1.290 -0.884
C8 -0.730 -1.010 0.964
C9 -1.838 -1.678 0.334
O10 -1.488 -2.885 0.038
H11 -0.076 2.227 -2.054
H12 0.496 0.872 -1.806
H13 2.764 1.669 1.032
H14 -0.176 -1.430 1.955
H15 -0.843 0.196 1.351
H16 -2.548 -1.639 1.025
H17 -2.136 -0.978 -0.317
H18 -0.734 -2.715 -0.668

Forces:
N1 8.398 -14.549 4.007
C2 8.061 8.653 6.817
O3 -1.717 -3.663 0.090
C4 -5.912 -2.063 -3.334
N5 1.370 0.547 2.088
C6 -0.090 -1.075 -1.971
O7 0.807 -0.221 -1.799
C8 4.959 5.979 6.584
C9 1.698 2.249 2.112
O10 2.898 -4.198 -4.504
H11 -12.017 8.633 -9.386
H12 0.200 1.420 0.517
H13 1.028 0.612 0.275
H14 -1.955 0.325 -1.919
H15 -0.965 -2.961 -0.541
H16 -3.453 -0.490 2.991
H17 -1.441 1.820 -3.932
H18 -1.870 -1.015 1.907

# C/C(=C\B(O)O)C(C)C

Energy above the relaxed shape: 0.356 eV

Positions:
C1 -0.724 -1.128 1.374
C2 -0.290 -0.284 0.207
C3 -0.243 1.122 0.251
B4 -0.570 2.044 1.403
O5 -0.372 3.363 1.374
O6 -1.157 1.611 2.614
C7 0.131 -1.056 -1.008
C8 0.033 -0.272 -2.310
C9 1.561 -1.584 -0.792
H10 -0.046 -1.932 1.548
H11 -1.688 -1.626 1.136
H12 -0.885 -0.538 2.278
H13 0.087 1.604 -0.645
H14 0.055 3.647 0.512
H15 -1.273 2.380 3.240
H16 -0.540 -1.891 -1.045
H17 0.239 -0.944 -3.150
H18 0.802 0.530 -2.340
H19 -0.935 0.201 -2.431
H20 1.855 -2.202 -1.651
H21 2.260 -0.723 -0.793
H22 1.679 -2.182 0.114

Forces:
C1 -1.188 0.557 -0.196
C2 0.016 2.759 0.541
C3 -0.041 -3.391 -0.190
B4 -1.321 -1.119 2.441
O5 1.369 2.182 -2.242
O6 0.294 1.226 0.057
C7 0.443 0.518 0.225
C8 0.883 0.162 -0.042
C9 0.307 0.303 -0.723
H10 0.682 -0.497 0.207
H11 0.375 0.317 -0.015
H12 0.175 -0.181 -0.186
H13 0.178 0.170 -0.579
H14 -0.860 -0.421 1.761
H15 0.251 -1.301 -1.244
H16 -0.381 -0.688 -0.225
H17 -0.137 0.183 0.059
H18 -0.426 -0.479 -0.003
H19 -0.167 -0.060 -0.061
H20 -0.092 0.003 0.219
H21 -0.332 -0.466 0.277
H22 -0.025 0.223 -0.080

# C#C[SiH2]OCc1ccc(F)cc1

Energy above the relaxed shape: 2.034 eV

Positions:
C1 2.010 -0.223 -3.239
C2 1.316 0.584 -2.648
Si3 0.131 1.769 -1.726
O4 0.881 2.106 -0.325
C5 1.422 1.054 0.620
C6 0.202 0.132 0.903
C7 0.176 -1.199 0.428
C8 -0.799 -2.081 0.661
C9 -1.848 -1.676 1.461
F10 -2.807 -2.461 1.659
C11 -1.910 -0.398 2.036
C12 -0.884 0.464 1.684
H13 2.664 -0.921 -3.794
H14 0.187 3.012 -2.533
H15 -1.065 1.152 -1.607
H16 2.066 0.562 0.255
H17 1.619 1.589 1.498
H18 0.986 -1.538 -0.174
H19 -0.898 -3.070 0.243
H20 -2.781 -0.068 2.629
H21 -0.880 1.463 2.125

Forces:
C1 0.764 -0.672 -0.599
C2 -0.885 0.271 0.315
Si3 4.278 0.492 -1.225
O4 1.061 -0.675 1.214
C5 -12.765 6.182 3.114
C6 0.764 -1.516 -0.038
C7 2.422 1.706 -0.837
C8 -2.145 -0.982 0.684
C9 2.036 3.298 0.139
F10 -3.348 -2.975 0.752
C11 -0.177 -0.460 -0.735
C12 0.243 1.859 1.190
H13 -0.868 0.922 0.758
H14 -0.397 -0.161 0.270
H15 -2.624 -1.142 0.195
H16 9.158 -6.173 -5.077
H17 0.822 0.654 0.992
H18 0.652 -0.063 -0.474
H19 0.472 -0.069 -0.137
H20 0.719 -0.361 -0.363
H21 -0.180 -0.138 -0.139

# CS(=O)(=O)C[C@@H](N=O)C1CCC1

Energy above the relaxed shape: 0.423 eV

Positions:
C1 0.149 2.399 2.528
S2 -1.148 1.319 2.204
O3 -1.979 1.935 1.182
O4 -1.705 0.826 3.384
C5 -0.345 -0.078 1.328
C6 0.242 0.225 0.027
N7 1.624 0.780 0.213
O8 1.954 1.650 -0.559
C9 0.450 -1.042 -0.811
C10 0.905 -0.886 -2.261
C11 -0.057 -2.032 -2.662
C12 -0.820 -1.709 -1.331
H13 -0.270 3.217 3.098
H14 0.910 1.892 3.141
H15 0.607 2.779 1.601
H16 0.330 -0.468 2.048
H17 -1.219 -0.777 1.207
H18 -0.317 0.978 -0.567
H19 1.076 -1.737 -0.274
H20 0.575 0.013 -2.698
H21 2.005 -1.057 -2.449
H22 -0.553 -1.958 -3.584
H23 0.453 -3.003 -2.626
H24 -1.236 -2.572 -0.765
H25 -1.581 -0.996 -1.518

Forces:
C1 1.417 0.533 0.360
S2 0.012 -0.042 -4.780
O3 0.358 -0.163 1.030
O4 -0.877 -0.754 2.329
C5 -2.522 0.125 1.360
C6 0.975 1.085 -2.035
N7 0.388 -0.142 0.359
O8 -0.489 -0.267 0.023
C9 -0.378 0.716 0.106
C10 1.930 -1.535 -0.181
C11 0.941 -0.234 1.713
C12 0.095 -2.006 -0.068
H13 -0.102 0.228 0.080
H14 -0.276 0.142 -0.202
H15 -0.375 -0.239 0.376
H16 0.810 -0.690 0.432
H17 0.815 0.557 0.218
H18 0.000 -0.494 0.380
H19 0.241 -0.281 0.177
H20 -0.203 1.251 -0.381
H21 -1.196 0.389 0.056
H22 -0.810 0.233 -1.084
H23 -0.195 0.222 0.155
H24 0.233 0.654 -0.337
H25 -0.792 0.709 -0.083